Bonds broken and formed, computed (gas phase, 298.15 K, bond dissociation enthalpies in kJ/mol, ±2 kJ/mol):

C#CCOC=CCF + chloromethane, CCl -> CCOC=CCF + chloroacetylene, C#CCl; broken C-C in C#CCOC=CCF 505, C-Cl in chloromethane, CCl 350; formed C-C in CCOC=CCF 376, C-Cl in chloroacetylene, C#CCl 459; ΔH 855 - 835 = 20 kJ/mol

C=CC=C(C=C)C=O + hydrogen bromide, Br -> C=CBr + C=CC(=C)C=O; broken C-C in C=CC=C(C=C)C=O 494, Br-H in hydrogen bromide, Br 365; formed C-Br in C=CBr 334, C-H in C=CC(=C)C=O 473; ΔH 859 - 807 = 52 kJ/mol

NC(=O)CC(=O)CC=O + hydrogen peroxide, OO -> O=CCC(=O)CO + NC(=O)O; broken C-C in NC(=O)CC(=O)CC=O 341, O-O in hydrogen peroxide, OO 210; formed C-O in O=CCC(=O)CO 374, C-O in NC(=O)O 457; ΔH 551 - 831 = -280 kJ/mol

CCC1CCN(C(N)=O)C(=O)C1 + chloromethane, CCl -> CCC1CCN(C(C)=O)C(=O)C1 + NCl; broken C-N in CCC1CCN(C(N)=O)C(=O)C1 433, C-Cl in chloromethane, CCl 350; formed C-C in CCC1CCN(C(C)=O)C(=O)C1 370, N-Cl in NCl 256; ΔH 783 - 626 = 157 kJ/mol